Calculated proton affinities (gas phase, 298.15 K, machine-learned potential, ±0.02 eV)

O=C(O)C(C(=O)O)c1ccc(F)cc1

ion formed: atom, proton affinity (eV)
- O=C(O)C(C(O)=[OH+])c1ccc(F)cc1: O, 8.782

CCNc1cccc(C(=O)OC)c1

- CC[NH2+]c1cccc(C(=O)OC)c1: N, 9.521
- CCNc1cccc(C(=[OH+])OC)c1: O, 9.033